# Calculated geometry and vibrations (gas phase, Å, at the energy minimum)

## CC[C@@]1(C)CC[C@@H](OC)[C@@H](OC)[C@H]1OCc1cc(Br)sn1, C15H24BrNO3S

Harmonic vibrations (cm^-1): 13, 22, 34, 50, 63, 78, 84, 86, 101, 139, 159, 169, 178, 191, 202, 218, 229, 259, 269, 278, 290, 311, 321, 334, 345, 350, 357, 377, 395, 432, 457, 463, 503, 551, 580, 596, 673, 699, 708, 746, 772, 783, 822, 828, 851, 867, 919, 936, 939, 962, 985, 1002, 1011, 1022, 1041, 1043, 1052, 1068, 1076, 1094, 1114, 1130, 1154, 1171, 1178, 1185, 1189, 1190, 1210, 1220, 1227, 1240, 1246, 1281, 1298, 1305, 1331, 1346, 1358, 1375, 1383, 1387, 1391, 1404, 1406, 1411, 1415, 1416, 1421, 1434, 1478, 1483, 1487, 1490, 1495, 1495, 1500, 1502, 1507, 1511, 1516, 1519, 1522, 1525, 1551, 2950, 2983, 3000, 3007, 3009, 3022, 3027, 3032, 3039, 3052, 3064, 3065, 3080, 3096, 3099, 3103, 3103, 3106, 3109, 3120, 3131, 3136, 3137, 3238
Zero-point energy: 238.0 kcal/mol
Entropy at 298.15 K (vibrations below 60 cm^-1 counted as 60): 666.8 J/(mol K)
Rotational constants (GHz): 0.378, 0.131, 0.118

45
CC[C@@]1(C)CC[C@@H](OC)[C@@H](OC)[C@H]1OCc1cc(Br)sn1 C15H24BrNO3S
H -0.300 0.746 -1.502
C -1.583 2.826 -0.675
C -1.538 -1.230 -2.161
O 1.450 -0.966 -2.377
H 3.386 -1.736 -2.345
C -2.580 2.441 -1.612
H -0.465 0.841 3.379
H -1.587 -1.077 2.106
H -0.380 -1.772 4.174
C -2.226 2.869 -2.858
H 2.872 -1.803 -0.215
H 2.481 0.012 1.402
H -0.820 2.994 1.297
H 2.035 0.427 -0.986
H -2.564 2.657 1.216
H -2.298 -2.002 -2.075
C 1.853 -1.476 -0.009
O -1.415 1.038 0.936
H 1.206 -2.352 -0.072
H -0.611 -2.142 1.139
C -0.283 -2.343 3.251
H 1.120 1.409 2.832
H 0.576 1.445 0.612
C 1.398 -0.469 -1.052
O -0.955 -1.095 -0.878
S -0.735 3.696 -2.783
C 0.392 -0.337 1.768
H -3.468 1.877 -1.376
C -0.586 -1.500 2.016
H 0.722 -2.766 3.224
C 0.516 0.521 3.029
C -1.595 2.429 0.772
N -0.554 3.498 -1.159
C -0.036 -0.028 -0.774
H 2.147 -1.540 2.131
H 1.001 -0.034 3.831
Br -3.150 2.615 -4.455
C 2.761 -1.028 -2.894
H -0.982 -3.176 3.308
H -0.800 -1.517 -2.908
H -2.014 -0.294 -2.469
C -0.101 0.580 0.632
C 1.791 -0.838 1.376
H 2.681 -1.358 -3.926
H 3.238 -0.043 -2.868

## CC[C@@]1(C)CC[C@H](OC)[C@@H](OC)[C@@H]1OCc1cc(Br)sn1, C15H24BrNO3S

Harmonic vibrations (cm^-1): 16, 25, 39, 50, 60, 63, 73, 78, 98, 136, 164, 167, 169, 189, 200, 212, 229, 253, 268, 274, 290, 304, 321, 329, 339, 346, 357, 375, 418, 431, 457, 496, 503, 522, 571, 590, 592, 610, 701, 747, 767, 793, 821, 850, 863, 878, 918, 940, 952, 966, 995, 1004, 1014, 1028, 1040, 1044, 1061, 1076, 1085, 1111, 1129, 1136, 1153, 1172, 1177, 1183, 1185, 1191, 1202, 1222, 1231, 1238, 1247, 1282, 1290, 1296, 1328, 1342, 1362, 1370, 1373, 1377, 1384, 1399, 1404, 1412, 1418, 1422, 1428, 1433, 1477, 1481, 1486, 1494, 1498, 1501, 1502, 1505, 1507, 1515, 1515, 1519, 1522, 1523, 1549, 2973, 3002, 3006, 3008, 3010, 3019, 3032, 3041, 3044, 3048, 3061, 3066, 3079, 3083, 3088, 3092, 3111, 3117, 3123, 3127, 3130, 3134, 3135, 3236
Zero-point energy: 237.9 kcal/mol
Entropy at 298.15 K (vibrations below 60 cm^-1 counted as 60): 674.0 J/(mol K)
Rotational constants (GHz): 0.485, 0.105, 0.096

45
CC[C@@]1(C)CC[C@H](OC)[C@@H](OC)[C@@H]1OCc1cc(Br)sn1 C15H24BrNO3S
C 3.648 -0.493 0.887
C -0.884 1.841 -0.488
O 0.450 -1.653 -0.309
H -0.226 -0.825 -2.612
C -0.262 0.225 -2.326
H 4.177 0.438 0.687
H -3.039 0.164 -2.654
C -1.826 -3.774 0.353
H 0.953 -3.476 0.378
C 2.768 3.643 1.298
H 2.157 4.440 0.865
H 3.808 3.957 1.288
H 2.090 0.318 -0.742
H -1.540 2.354 -1.192
H 0.302 3.600 -0.123
C 0.436 -2.595 0.755
C -2.128 -0.328 -0.738
C -3.066 -3.821 0.921
H -1.542 -4.280 -0.556
H 0.736 0.639 -2.458
H 0.978 1.929 1.572
C -0.764 0.365 -0.887
C 0.456 2.563 -0.423
O 2.297 -0.253 1.227
H 4.101 -0.993 1.739
H 2.453 3.479 2.333
C -0.973 -2.948 1.133
C 1.559 0.404 0.212
H -3.470 1.277 -1.357
H -1.371 1.899 0.493
H -2.420 -0.281 0.316
C 0.213 -0.305 0.096
S -3.087 -2.873 2.339
C -3.260 0.234 -1.590
H -0.926 0.751 -3.012
H -4.174 -0.331 -1.409
Br -4.564 -4.745 0.309
H 3.716 -1.146 0.012
H 0.967 -2.209 1.624
C 1.394 1.874 0.556
O 2.689 2.449 0.554
H -1.997 -1.385 -0.976
N -1.512 -2.411 2.215
H 0.936 2.584 -1.403
H -0.253 -0.303 1.089